Isomers, calculated (gas phase, 298.15 K, ±1 kJ/mol):

C8H14NO2P:

isomer	ΔH relative to the lowest isomer listed (kJ/mol)
CC[C@H]1C(=O)NC(=O)[C@H]1P(C)C	5.6
CC[C@H]1C(=O)NC(=O)[C@@H]1P(C)C	0.0

C7H17N4OP:

isomer	ΔH relative to the lowest isomer listed (kJ/mol)
C[P@](CNN)[C@H]1CNC[C@H]1C(N)=O	14.6
C[P@](CNN)[C@H]1CNC[C@@H]1C(N)=O	6.1
C[P@](CNN)[C@@H]1CNC[C@@H]1C(N)=O	2.0
C[P@](CNN)[C@@H]1CNC[C@H]1C(N)=O	0.0

C12H18O:

isomer	ΔH relative to the lowest isomer listed (kJ/mol)
CC(=O)[C@H]1C=CCC[C@H]1C1CCC1	4.5
CC(=O)[C@H]1C=CCC[C@@H]1C1CCC1	0.0